**Calculated conformers of C1=C(c2ccccc2)[C@H]1C1CC1 (isolated molecules, atoms numbered as in the SMILES, hydrogens last, machine-learned potential, ±0.1 kcal/mol)**

conformer: shape | energy above the lowest (kcal/mol)
- 1: C1-C2-C3-C4 0°; C2-C9-C10-C11 54° | 0.00
- 2: C1-C2-C3-C4 2°; C2-C9-C10-C11 -3° | 0.01
- 3: C1-C2-C3-C4 -6°; C2-C9-C10-C11 -114° | 0.14